**Enthalpies of homolysis (computed, gas phase, 298.15 K, machine-learned potential, ±0.02 eV)**

FC(F)(F)c1cc(Cl)nc(Br)n1

bond	radicals formed	enthalpy of homolysis (eV)
C-Br	FC(F)(F)c1cc(Cl)n[c]n1 + bromine atom, [Br]	3.371
C-Cl	FC(F)(F)c1c[c]nc(Br)n1 + chlorine atom, [Cl]	4.003
C-C	F[C](F)F + Clc1c[c]nc(Br)n1	4.435
C-F	fluorine atom, [F] + F[C](F)c1cc(Cl)nc(Br)n1	5.065
C-H	FC(F)(F)c1[c]c(Cl)nc(Br)n1 + hydrogen atom, [H]	5.113

CCC=CCCl

bond	radicals formed	enthalpy of homolysis (eV)
C-Cl	[CH2]C=CCC + chlorine atom, [Cl]	3.031
C-C	methyl radical, [CH3] + [CH2]C=CCCl	3.249
C-H	CCC=C[CH]Cl + hydrogen atom, [H]	3.650
C-H	C[CH]C=CCCl + hydrogen atom, [H]	3.669
C-C	[CH]=CCC + [CH2]Cl	4.337
C-C	ethyl radical, [CH2]C + [CH]=CCCl	4.392
C-H	[CH2]CC=CCCl + hydrogen atom, [H]	4.411
C-H	CC[C]=CCCl + hydrogen atom, [H]	4.703
C-H	CCC=[C]CCl + hydrogen atom, [H]	4.708

CCc1cc(CCO)on1

bond	radicals formed	enthalpy of homolysis (eV)
C-C	[CH2]c1cc(CC)no1 + [CH2]O	3.263
C-C	methyl radical, [CH3] + [CH2]c1cc(CCO)on1	3.518
C-H	CCc1cc([CH]CO)on1 + hydrogen atom, [H]	3.857
C-H	C[CH]c1cc(CCO)on1 + hydrogen atom, [H]	3.920
C-H	CCc1cc(C[CH]O)on1 + hydrogen atom, [H]	4.123
C-O	[CH2]Cc1cc(CC)no1 + hydroxyl radical, [OH]	4.151
C-H	[CH2]Cc1cc(CCO)on1 + hydrogen atom, [H]	4.415
O-H	CCc1cc(CC[O])on1 + hydrogen atom, [H]	4.604
C-C	ethyl radical, [CH2]C + OCCc1c[c]no1	4.712
C-C	CCc1c[c]on1 + [CH2]CO	4.860
C-H	CCc1[c]c(CCO)on1 + hydrogen atom, [H]	5.246

C=CCNc1cccc(OC)c1

bond	radicals formed	enthalpy of homolysis (eV)
C-N	allyl radical, [CH2]C=C + COc1cccc([NH])c1	2.508
C-O	C=CCNc1cccc([O])c1 + methyl radical, [CH3]	2.762
C-H	C=C[CH]Nc1cccc(OC)c1 + hydrogen atom, [H]	3.336
N-H	C=CC[N]c1cccc(OC)c1 + hydrogen atom, [H]	3.854
C-C	vinyl radical, [CH]=C + [CH2]Nc1cccc(OC)c1	3.962
C-H	[CH2]Oc1cccc(NCC=C)c1 + hydrogen atom, [H]	4.226
C-N	C=CC[NH] + COc1c[c]ccc1	4.375
C-O	C=CCNc1c[c]ccc1 + methoxy radical, C[O]	4.410
C-H	C=[C]CNc1cccc(OC)c1 + hydrogen atom, [H]	4.683
C-H	[CH]=CCNc1cccc(OC)c1 + hydrogen atom, [H]	4.826
C-H	C=CCNc1c[c]cc(OC)c1 + hydrogen atom, [H]	4.866
C-H	C=CCNc1[c]c(OC)ccc1 + hydrogen atom, [H]	4.888
C-H	C=CCNc1cc[c]c(OC)c1 + hydrogen atom, [H]	4.928
C-H	C=CCNc1[c]ccc(OC)c1 + hydrogen atom, [H]	4.934

CSc1cccc(S)n1

bond	radicals formed	enthalpy of homolysis (eV)
C-S	methyl radical, [CH3] + [S]c1cccc(S)n1	3.184
S-H	CSc1cccc([S])n1 + hydrogen atom, [H]	3.676
C-S	C[S] + Sc1ccc[c]n1	3.681
C-S	CSc1ccc[c]n1 + sulfanyl radical, [SH]	3.694
C-H	[CH2]Sc1cccc(S)n1 + hydrogen atom, [H]	4.107
C-H	CSc1c[c]cc(S)n1 + hydrogen atom, [H]	4.868
C-H	CSc1cc[c]c(S)n1 + hydrogen atom, [H]	4.965
C-H	CSc1[c]ccc(S)n1 + hydrogen atom, [H]	4.965

FCC=CC1CC1c1ccc(Cl)cc1

bond	radicals formed	enthalpy of homolysis (eV)
C-H	F[CH]C=CC1CC1c1ccc(Cl)cc1 + hydrogen atom, [H]	3.669
C-H	FCC=C[C]1CC1c1ccc(Cl)cc1 + hydrogen atom, [H]	4.155
C-F	fluorine atom, [F] + [CH2]C=CC1CC1c1ccc(Cl)cc1	4.212
C-H	FCC=CC1C[C]1c1ccc(Cl)cc1 + hydrogen atom, [H]	4.213
C-Cl	FCC=CC1CC1c1cc[c]cc1 + chlorine atom, [Cl]	4.219
C-C	[CH2]F + [CH]=CC1CC1c1ccc(Cl)cc1	4.497
C-H	FCC=[C]C1CC1c1ccc(Cl)cc1 + hydrogen atom, [H]	4.687
C-H	FCC=CC1[CH]C1c1ccc(Cl)cc1 + hydrogen atom, [H]	4.716
C-H	FC[C]=CC1CC1c1ccc(Cl)cc1 + hydrogen atom, [H]	4.807
C-C	[CH]=CCF + Clc1ccc(C2[CH]C2)cc1	4.839
C-H	FCC=CC1CC1c1[c]cc(Cl)cc1 + hydrogen atom, [H]	4.866
C-C	FCC=CC1[CH]C1 + Clc1cc[c]cc1	4.936
C-H	FCC=CC1CC1c1c[c]c(Cl)cc1 + hydrogen atom, [H]	4.957

CC(=O)Oc1cc(C=O)n[nH]1

bond	radicals formed	enthalpy of homolysis (eV)
C-O	acetyl radical, C[C]=O + [O]c1cc(C=O)n[nH]1	2.980
C-H	CC(=O)Oc1cc([C]=O)n[nH]1 + hydrogen atom, [H]	4.006
C-C	methyl radical, [CH3] + O=[C]Oc1cc(C=O)n[nH]1	4.222
C-H	[CH2]C(=O)Oc1cc(C=O)n[nH]1 + hydrogen atom, [H]	4.259
C-C	CC(=O)Oc1c[c]n[nH]1 + formyl radical, [CH]=O	4.511
N-H	CC(=O)OC1=CC(C=O)=N[N]1 + hydrogen atom, [H]	4.523
C-O	CC([O])=O + O=Cc1c[c][nH]n1	4.592
C-H	CC(=O)Oc1[c]c(C=O)n[nH]1 + hydrogen atom, [H]	5.336

CSC1CCC(C(=O)c2nnc3c(Br)cnnc3n2)C(F)N1

bond	radicals formed	enthalpy of homolysis (eV)
C-S	C[S] + O=C(c1nnc2c(Br)cnnc2n1)C1CC[CH]NC1F	2.978
C-S	methyl radical, [CH3] + O=C(c1nnc2c(Br)cnnc2n1)C1CCC([S])NC1F	3.239
C-Br	CSC1CCC(C(=O)c2nnc3[c]cnnc3n2)C(F)N1 + bromine atom, [Br]	3.460
C-C	CSC1CC[CH]C(F)N1 + O=[C]c1nnc2c(Br)cnnc2n1	3.623
C-H	CS[C]1CCC(C(=O)c2nnc3c(Br)cnnc3n2)C(F)N1 + hydrogen atom, [H]	3.927
C-H	CSC1CC[C](C(=O)c2nnc3c(Br)cnnc3n2)C(F)N1 + hydrogen atom, [H]	3.973
C-C	CSC1CCC([C]=O)C(F)N1 + Brc1cnnc2n[c]nnc12	4.025
C-H	[CH2]SC1CCC(C(=O)c2nnc3c(Br)cnnc3n2)C(F)N1 + hydrogen atom, [H]	4.102
C-H	CSC1CCC(C(=O)c2nnc3c(Br)cnnc3n2)[C](F)N1 + hydrogen atom, [H]	4.254
C-H	CSC1C[CH]C(C(=O)c2nnc3c(Br)cnnc3n2)C(F)N1 + hydrogen atom, [H]	4.338
C-H	CSC1[CH]CC(C(=O)c2nnc3c(Br)cnnc3n2)C(F)N1 + hydrogen atom, [H]	4.347
N-H	CSC1CCC(C(=O)c2nnc3c(Br)cnnc3n2)C(F)[N]1 + hydrogen atom, [H]	4.349
C-H	CSC1CCC(C(=O)c2nnc3c(Br)[c]nnc3n2)C(F)N1 + hydrogen atom, [H]	4.876
C-F	CSC1CCC(C(=O)c2nnc3c(Br)cnnc3n2)[CH]N1 + fluorine atom, [F]	4.910